Geometry, computed (gas phase, Å, at the energy minimum)

21
C8H12O
C -2.3272 0.7859 0.8820
H 0.6689 -0.5858 3.1347
C 0.0870 0.8613 1.5512
H 0.6258 1.6495 2.0603
H -0.4266 -0.6864 -2.9796
H 1.0976 -1.8259 -0.4448
H -0.4532 -1.0274 -0.4042
O 1.5664 1.0582 -1.4401
H -0.6792 -1.1616 2.0592
H -2.5378 -0.0625 1.5191
H -0.9528 2.1899 0.1785
C 0.6565 -0.5887 -2.8984
H 1.0795 -1.5874 -3.0067
C 0.6231 -0.8452 -0.3456
C -1.1114 1.3301 0.8207
H 1.0262 0.0594 -3.6865
C 0.9844 -0.2020 0.9592
H 2.0424 -0.0371 1.1046
H -3.1462 1.1872 0.3030
C 0.1653 -0.4991 2.1844
C 1.0112 -0.0125 -1.5511
SMILES: C=C[C@H]1C[C@H]1CC(C)=O

21
C8H12O
C -1.0071 -0.0735 0.1706
H -2.1571 0.8750 -1.3700
H 2.7118 -1.6382 0.8601
C 0.9050 -0.9178 1.6716
C -0.1022 1.1012 -1.8683
H 0.5297 -1.5619 -0.3661
O 0.3719 0.8194 -2.9471
H -0.4120 2.8694 -0.6844
C 0.0482 -1.1065 0.4906
H 0.9484 1.8758 -0.1845
H 0.4226 -0.4997 2.5501
C -1.2374 0.2898 -1.2751
H 1.0858 2.8610 -1.6571
C -1.4187 -1.4202 0.6757
C 2.2036 -1.2178 1.7177
C 0.4131 2.2599 -1.0541
H -1.8748 -2.1020 -0.0266
H -1.0829 0.7407 0.8801
H 2.7853 -1.0544 2.6124
H -1.3514 -0.6052 -1.8857
H -1.7819 -1.4949 1.6900
SMILES: C=C[C@H]1C[C@@H]1CC(C)=O